Vibrations, calculated (gas phase, harmonic)

**CO[C@@H]1CCCCC[C@H](OCB(O)O)C1, C10H21BO4**

Frequencies (harmonic, cm-1): 24, 40, 48, 62, 101, 108, 128, 160, 171, 219, 232, 240, 280, 291, 327, 348, 402, 426, 444, 455, 468, 503, 537, 568, 592, 617, 677, 751, 778, 809, 822, 858, 889, 905, 918, 970, 979, 996, 1011, 1026, 1054, 1073, 1084, 1120, 1123, 1127, 1137, 1154, 1155, 1171, 1184, 1219, 1230, 1241, 1258, 1269, 1278, 1289, 1314, 1320, 1346, 1352, 1376, 1382, 1392, 1397, 1402, 1411, 1416, 1430, 1469, 1478, 1486, 1488, 1490, 1494, 1498, 1505, 1516, 1521, 1525, 2964, 2968, 2986, 2998, 3022, 3024, 3030, 3038, 3053, 3054, 3059, 3061, 3064, 3073, 3088, 3089, 3098, 3111, 3135, 3800, 3860
Zero-point energy: 837 kJ/mol
Entropy at 298.15 K (vibrations below 60 cm^-1 counted as 60): 539.0 J/(mol K)
Rotational constants (GHz): 0.917, 0.277, 0.226

**C=CO[C@@H](/C=C/CC)OC(F)(F)F, C8H11F3O2**

Frequencies (harmonic, cm-1): 26, 48, 54, 75, 98, 141, 161, 192, 199, 234, 278, 316, 351, 386, 440, 468, 498, 566, 622, 640, 658, 701, 716, 747, 847, 860, 883, 911, 972, 989, 996, 1022, 1034, 1070, 1112, 1124, 1181, 1193, 1224, 1262, 1282, 1298, 1318, 1334, 1364, 1385, 1395, 1412, 1430, 1452, 1482, 1509, 1517, 1686, 1734, 3027, 3044, 3056, 3074, 3118, 3127, 3134, 3187, 3195, 3224, 3284
Zero-point energy: 487 kJ/mol
Entropy at 298.15 K (vibrations below 60 cm^-1 counted as 60): 491.1 J/(mol K)
Rotational constants (GHz): 0.944, 0.542, 0.392

**C=CO[C@@H](/C=C\CC)OC(F)(F)F, C8H11F3O2**

Frequencies (harmonic, cm-1): 24, 28, 67, 76, 98, 131, 148, 192, 210, 233, 269, 314, 368, 423, 456, 463, 536, 564, 615, 631, 664, 701, 716, 764, 804, 861, 888, 888, 969, 989, 1003, 1016, 1039, 1054, 1102, 1116, 1174, 1187, 1225, 1260, 1274, 1301, 1319, 1337, 1364, 1382, 1398, 1416, 1450, 1462, 1492, 1508, 1516, 1687, 1726, 3038, 3044, 3089, 3110, 3122, 3131, 3144, 3188, 3189, 3224, 3285
Zero-point energy: 487 kJ/mol
Entropy at 298.15 K (vibrations below 60 cm^-1 counted as 60): 488.9 J/(mol K)
Rotational constants (GHz): 0.886, 0.657, 0.466